## Computed electron affinities of radicals (gas phase, 298.15 K, from a machine-learned potential, ±0.5 kcal/mol)

| radical | anion | electron affinity (kcal/mol) |
| --- | --- | --- |
| C=Cc1cccc(NC[NH])c1 | C=Cc1cccc(NC[NH-])c1 | 33.7 |
| C=C(c1ccc([NH])cc1)C1CC1 | C=C(c1ccc([NH-])cc1)C1CC1 | 42.1 |
| C=Cc1cccc([N]CN)c1 | C=Cc1cccc([N-]CN)c1 | 43.2 |
| [NH]C(O)(COC(F)(F)F)C(N)=O | [NH-]C(O)(COC(F)(F)F)C(N)=O | 51.5 |
| NC(=O)C(N)([O])COC(F)(F)F | NC(=O)C(N)([O-])COC(F)(F)F | 72.5 |
| COc1ccc(C=CC([O])=O)cc1 | COc1ccc(C=CC(=O)[O-])cc1 | 79.4 |
| [NH]C(=O)C(N)(O)COC(F)(F)F | [NH-]C(=O)C(N)(O)COC(F)(F)F | 86.6 |